# Computed enthalpies of isomers of C5H9BrO (isolated molecules, 298.15 K, ±0.17 kcal/mol)

isomer,enthalpy above the lowest of these (kcal/mol)
C/C(=C\Br)CCO,0.0
C/C(=C/Br)CCO,0.5